Calculated reaction energies (isolated molecules, 298.15 K, from a machine-learned potential, ±0.03 eV):

reaction: reaction enthalpy (eV) | Gibbs energy of reaction (eV) | log10 K
acetic acid, CC(=O)O + COc1cccc(CCO)c1 → COc1cccc(CCOC(C)=O)c1 + water, O: -0.144 | -0.081 | 1.4
ethane, CC + COc1cccc(CCOC=O)c1 → COc1cccc(CCOC(C)=O)c1 + methane, C: -0.414 | -0.405 | 6.9
COc1cc(CCOC(C)=O)cc([N+](=O)[O-])c1 + water, O → COc1cccc(CCOC(C)=O)c1 + nitric acid, O[N+](=O)[O-]: 1.350 | 1.279 | -21.6
COc1cccc(CCOC(=O)CCl)c1 + hydrogen chloride, Cl → COc1cccc(CCOC(C)=O)c1 + chlorine, ClCl: 1.019 | 0.939 | -15.9
COc1cc(CCS)cc([N+](=O)[O-])c1 + water, O → COc1cccc(CCS)c1 + nitric acid, O[N+](=O)[O-]: 1.340 | 1.276 | -21.6
COc1cc(CCS)ccc1[N+](=O)[O-] + water, O → COc1cccc(CCS)c1 + nitric acid, O[N+](=O)[O-]: 1.085 | 1.025 | -17.3
CCS + COc1cccc(C)c1 → COc1cccc(CCS)c1 + methane, C: -0.161 | -0.025 | 0.4
COc1cccc(C(Cl)CS)c1 + hydrogen chloride, Cl → COc1cccc(CCS)c1 + chlorine, ClCl: 1.287 | 1.260 | -21.3
COc1cc(Cl)cc(CCSC)c1 + hydrogen chloride, Cl → COc1cccc(CCSC)c1 + chlorine, ClCl: 1.283 | 1.258 | -21.3
CCc1cccc(OC)c1 + dimethyl sulfide, CSC → COc1cccc(CCSC)c1 + methane, C: -0.179 | -0.066 | 1.1
COc1cccc(C(Cl)CSC)c1 + hydrogen chloride, Cl → COc1cccc(CCSC)c1 + chlorine, ClCl: 1.322 | 1.291 | -21.8
COc1cc(CCSC)ccc1Cl + hydrogen chloride, Cl → COc1cccc(CCSC)c1 + chlorine, ClCl: 1.203 | 1.175 | -19.9
COc1ccc(Cl)c(CC[N+](=O)[O-])c1 + hydrogen chloride, Cl → COc1cccc(CC[N+](=O)[O-])c1 + chlorine, ClCl: 1.294 | 1.269 | -21.5
COc1cc(CC[N+](=O)[O-])ccc1Cl + hydrogen chloride, Cl → COc1cccc(CC[N+](=O)[O-])c1 + chlorine, ClCl: 1.194 | 1.169 | -19.8
COc1cc(CC[N+](=O)[O-])cc([N+](=O)[O-])c1 + water, O → COc1cccc(CC[N+](=O)[O-])c1 + nitric acid, O[N+](=O)[O-]: 1.307 | 1.242 | -21.0
CC[N+](=O)[O-] + COc1cccc(C)c1 → COc1cccc(CC[N+](=O)[O-])c1 + methane, C: -0.149 | 0.006 | -0.1
COc1cccc(C(Cl)Cc2ccccc2)c1 + hydrogen chloride, Cl → COc1cccc(CCc2ccccc2)c1 + chlorine, ClCl: 1.290 | 1.250 | -21.1
COc1cccc(CC(Cl)c2ccccc2)c1 + hydrogen chloride, Cl → COc1cccc(CCc2ccccc2)c1 + chlorine, ClCl: 1.312 | 1.283 | -21.7
ethylbenzene, CCc1ccccc1 + COc1cccc(C)c1 → COc1cccc(CCc2ccccc2)c1 + methane, C: -0.203 | -0.028 | 0.5
COc1cccc(CCc2ccc(Cl)cc2)c1 + hydrogen chloride, Cl → COc1cccc(CCc2ccccc2)c1 + chlorine, ClCl: 1.291 | 1.258 | -21.3
CS(=O)(=O)CCc1ccc(Cl)c(Br)c1 + hydrogen chloride, Cl → CS(=O)(=O)CCc1cccc(Br)c1 + chlorine, ClCl: 1.161 | 1.130 | -19.1
O=S(=O)(CCl)CCc1cccc(Br)c1 + hydrogen chloride, Cl → CS(=O)(=O)CCc1cccc(Br)c1 + chlorine, ClCl: 1.021 | 0.976 | -16.5
CS(=O)(=O)CC(Cl)c1cccc(Br)c1 + hydrogen chloride, Cl → CS(=O)(=O)CCc1cccc(Br)c1 + chlorine, ClCl: 1.208 | 1.180 | -19.9
CS(=O)(=O)CCc1cccc(Cl)c1 + hydrogen bromide, Br → CS(=O)(=O)CCc1cccc(Br)c1 + hydrogen chloride, Cl: -0.047 | -0.043 | 0.7
CS(=O)(=O)CC(Cl)c1cccc(C#N)c1 + hydrogen chloride, Cl → CS(=O)(=O)CCc1cccc(C#N)c1 + chlorine, ClCl: 1.190 | 1.163 | -19.7
CS(=O)(=O)CCc1cc(Cl)cc(C#N)c1 + hydrogen chloride, Cl → CS(=O)(=O)CCc1cccc(C#N)c1 + chlorine, ClCl: 1.208 | 1.181 | -20.0
CS(=O)(=O)CCc1cc(C#N)ccc1[N+](=O)[O-] + water, O → CS(=O)(=O)CCc1cccc(C#N)c1 + nitric acid, O[N+](=O)[O-]: 1.122 | 1.051 | -17.8
CCc1cccc(C#N)c1 + dimethyl sulfone, CS(C)(=O)=O → CS(=O)(=O)CCc1cccc(C#N)c1 + methane, C: -0.141 | -0.018 | 0.3
CS(=O)(=O)CCc1cccc(C(=O)O)c1Cl + hydrogen chloride, Cl → CS(=O)(=O)CCc1cccc(C(=O)O)c1 + chlorine, ClCl: 1.037 | 1.005 | -17.0
Cc1cccc(CCS(C)(=O)=O)c1 + formic acid, O=CO → CS(=O)(=O)CCc1cccc(C(=O)O)c1 + methane, C: -0.418 | -0.290 | 4.9
CS(=O)(=O)CCc1cccc(C(=O)O)c1[N+](=O)[O-] + water, O → CS(=O)(=O)CCc1cccc(C(=O)O)c1 + nitric acid, O[N+](=O)[O-]: 0.961 | 0.894 | -15.1
CS(=O)(=O)CCc1ccccc1 + carbon dioxide, O=C=O → CS(=O)(=O)CCc1cccc(C(=O)O)c1: 0.174 | 0.653 | -11.0